# Calculated geometry and vibrations (isolated molecules, Å, at the energy minimum)

## C=C[C@@H](C=O)S/C=C/C(C)(C)C, C10H16OS

28
C10H16OS
C 0.6333 -2.8337 -1.0923
C 0.9000 3.2430 0.4437
C -0.2540 -4.0836 0.8575
H 1.2930 -3.6936 -1.2205
O -1.1590 -2.0855 -2.5054
H -0.7577 2.2178 -1.4871
H -0.9466 -4.1900 1.6793
C -0.3016 -3.0263 0.0498
H -1.1755 2.8588 2.1727
C -1.1447 2.1414 -0.4706
H -1.2699 1.0958 2.0621
H -1.0430 -2.2521 0.1967
H 0.6049 -2.6582 -3.2942
H -0.1252 -0.0320 -1.3795
C 0.6627 -0.1129 -0.6409
H 0.3370 4.1540 0.6520
C -0.0376 -2.5221 -2.4082
H 1.7184 3.1784 1.1620
H 0.1839 1.8653 2.7062
H -1.7286 3.0389 -0.2652
C -0.0163 2.0197 0.5462
S 1.8009 -1.4361 -0.8517
C -0.6056 1.9537 1.9588
H 1.6217 0.6353 1.0523
H -1.8170 1.2843 -0.4234
H 0.4791 -4.8678 0.7198
H 1.3286 3.3233 -0.5552
C 0.8187 0.7842 0.3349

Frequencies (harmonic, cm-1): 21, 40, 61, 78, 105, 113, 172, 213, 228, 236, 262, 284, 292, 305, 317, 343, 356, 394, 445, 460, 504, 592, 710, 759, 768, 831, 848, 899, 942, 943, 947, 959, 962, 962, 989, 1012, 1046, 1050, 1058, 1170, 1204, 1217, 1244, 1291, 1298, 1311, 1325, 1334, 1398, 1403, 1410, 1428, 1467, 1486, 1491, 1494, 1510, 1510, 1525, 1662, 1690, 1765, 2954, 3025, 3027, 3032, 3075, 3101, 3105, 3108, 3109, 3112, 3112, 3129, 3146, 3175, 3186, 3240
Zero-point energy: 621 kJ/mol
Entropy at 298.15 K (vibrations below 60 cm^-1 counted as 60): 508.3 J/(mol K)
Rotational constants (GHz): 1.252, 0.408, 0.397

## C=C[C@@H](C=O)S/C=C/C(C)=O, C8H10O2S

21
C8H10O2S
C 0.0447 -0.8893 3.0704
H 0.9515 -1.0425 4.9608
C 0.2951 0.6627 -3.4778
H -0.2031 -0.2886 -3.2926
H 0.2293 -0.0230 -0.9767
H -1.3200 2.6462 -1.0535
H 2.1008 -0.8397 3.5273
C -0.4842 1.8035 -2.8710
S -0.6426 0.8244 1.1130
O -0.0942 -2.3743 -0.1364
C -0.5445 -1.8335 0.8434
H -0.9642 -0.9721 3.4590
H 1.2214 -0.7093 1.2795
H 0.3767 0.8300 -4.5468
C 0.1787 -0.7384 1.5901
O -0.8978 2.7210 -3.5553
C 1.0880 -0.9258 3.8963
H 1.2922 0.6038 -3.0419
H -1.5469 -2.0815 1.2331
C -0.3305 0.8253 -0.6019
C -0.7505 1.8011 -1.4192

Frequencies (harmonic, cm-1): 22, 42, 61, 70, 115, 121, 143, 194, 219, 237, 269, 303, 315, 433, 484, 515, 547, 554, 632, 776, 811, 827, 859, 943, 957, 983, 1008, 1015, 1019, 1046, 1083, 1159, 1210, 1247, 1267, 1280, 1319, 1324, 1399, 1411, 1464, 1479, 1490, 1629, 1691, 1730, 1768, 2951, 3048, 3101, 3118, 3152, 3161, 3166, 3176, 3181, 3250
Zero-point energy: 423 kJ/mol
Entropy at 298.15 K (vibrations below 60 cm^-1 counted as 60): 481.0 J/(mol K)
Rotational constants (GHz): 2.012, 0.424, 0.373

## C=C[C@@H](C=O)S/C=C\C(C)=O, C8H10O2S

21
C8H10O2S
H 3.2419 0.6934 -0.6471
H -2.0094 0.9683 -1.5994
C -1.4721 1.0264 -0.6630
C 2.6217 -0.1909 -0.8682
C -0.3105 0.3582 -0.5339
H -3.2806 3.1522 -0.6848
H 2.6801 -0.8044 1.1689
C -2.0185 1.8342 0.4315
H 2.3939 -3.1037 1.7807
H 0.0711 -0.2153 -1.3694
H 1.3737 -4.2225 0.7224
C 1.9758 -0.8297 0.3351
O 2.4362 -0.5601 -2.0030
H -3.5953 3.1209 1.0692
C 1.4715 -2.2131 0.1066
C -3.3370 2.5214 0.2025
S 0.6735 0.3510 0.8935
O -1.4119 1.9346 1.4875
H -4.1138 1.7773 0.0230
C 1.7626 -3.2331 0.9114
H 0.8468 -2.3652 -0.7638

Frequencies (harmonic, cm-1): 36, 69, 74, 89, 103, 117, 138, 175, 223, 280, 305, 325, 356, 395, 484, 587, 606, 691, 699, 732, 754, 760, 902, 920, 944, 964, 966, 989, 1008, 1047, 1052, 1175, 1201, 1214, 1236, 1303, 1329, 1390, 1410, 1414, 1467, 1474, 1485, 1587, 1690, 1722, 1763, 2959, 3044, 3070, 3113, 3147, 3166, 3172, 3184, 3196, 3243
Zero-point energy: 424 kJ/mol
Entropy at 298.15 K (vibrations below 60 cm^-1 counted as 60): 472.8 J/(mol K)
Rotational constants (GHz): 1.895, 0.485, 0.448